Calculated conformers (gas phase, atoms numbered as in the SMILES, hydrogens last, ±0.1 kcal/mol):

CN(/C=N/O)[C@]1(N)CNCCCC[C@@H]1S

conformer: shape | ΔE (kcal/mol)
- 1: C1-N2-C3-N4 6°; C3-N4-O5-H20 179°; C1-N2-C6-N7 -56°; N2-C6-N7-H21 -47°; C13-C14-S15-H35 161°; hydrogen bond N7-H···N9 2.23 Å | 0.00
- 2: C1-N2-C3-N4 3°; C3-N4-O5-H20 179°; C1-N2-C6-N7 -53°; N2-C6-N7-H21 -156°; C13-C14-S15-H35 162°; hydrogen bond N7-H···N9 2.11 Å | 1.49
- 3: C1-N2-C3-N4 1°; C3-N4-O5-H20 177°; C1-N2-C6-N7 -25°; N2-C6-N7-H21 83°; C13-C14-S15-H35 83° | 1.97
- 4: C1-N2-C3-N4 173°; C3-N4-O5-H20 179°; C1-N2-C6-N7 -8°; N2-C6-N7-H21 80°; C13-C14-S15-H35 -62° | 2.13
- 5: C1-N2-C3-N4 -168°; C3-N4-O5-H20 -180°; C1-N2-C6-N7 -141°; N2-C6-N7-H21 -63°; C13-C14-S15-H35 154°; hydrogen bond N7-H···N4 2.16 Å | 3.47

CN(/C=N\O)[C@]1(N)CNCCCC[C@H]1S

- 1: C1-N2-C3-N4 41°; C3-N4-O5-H20 175°; C1-N2-C6-N7 -175°; N2-C6-N7-H21 78°; C13-C14-S15-H35 171° | 0.00
- 2: C1-N2-C3-N4 -45°; C3-N4-O5-H20 -175°; C1-N2-C6-N7 39°; N2-C6-N7-H21 -63°; C13-C14-S15-H35 -177° | 1.67
- 3: C1-N2-C3-N4 -42°; C3-N4-O5-H20 -175°; C1-N2-C6-N7 35°; N2-C6-N7-H21 78°; C13-C14-S15-H35 -30° | 3.41
- 4: C1-N2-C3-N4 -155°; C3-N4-O5-H20 -25°; C1-N2-C6-N7 -165°; N2-C6-N7-H21 -168°; C13-C14-S15-H35 164°; hydrogen bond O5-H···N7 1.67 Å | 4.22
- 5: C1-N2-C3-N4 -171°; C3-N4-O5-H20 176°; C1-N2-C6-N7 -3°; N2-C6-N7-H21 -157°; C13-C14-S15-H35 -173°; hydrogen bond N7-H···N9 2.14 Å | 4.38

CN(/C=N/O)[C@H]1C[C@H]1/N=N/c1n[nH]cc1N

- 1: C1-N2-C3-N4 8°; C3-N4-O5-H21 177°; C1-N2-C6-C7 -148°; C7-C8-N9-N10 -147°; N9-N10-C11-N12 -180°; hydrogen bond N16-H···N9 2.17 Å | 0.00
- 2: C1-N2-C3-N4 -148°; C3-N4-O5-H21 -179°; C1-N2-C6-C7 -143°; C7-C8-N9-N10 -143°; N9-N10-C11-N12 -174°; hydrogen bond N16-H···N9 2.17 Å | 0.73

CN(/C=N/O)[C@H]1CC[C@H]2CCCCC[C@@H]2[C@H]1N

- 1: C1-N2-C3-N4 -5°; C3-N4-O5-H22 -179°; C1-N2-C6-C7 167°; C15-C16-N17-H41 -168° | 0.00
- 2: C1-N2-C3-N4 -163°; C3-N4-O5-H22 -178°; C1-N2-C6-C7 -33°; C15-C16-N17-H41 -162° | 0.73
- 3: C1-N2-C3-N4 1°; C3-N4-O5-H22 179°; C1-N2-C6-C7 -40°; C15-C16-N17-H41 67° | 1.27
- 4: C1-N2-C3-N4 173°; C3-N4-O5-H22 179°; C1-N2-C6-C7 -31°; C15-C16-N17-H41 177°; N2 on C6 axial; C10 on C9 equatorial; C14 on C15 equatorial; N17 on C16 equatorial | 1.82
- 5: C1-N2-C3-N4 -165°; C3-N4-O5-H22 -176°; C1-N2-C6-C7 -32°; C15-C16-N17-H41 68° | 2.42

CN(/C=N\O)[C@H]1CC[C@H]2CCCCC[C@H]2[C@@H]1N

- 1: C1-N2-C3-N4 -22°; C3-N4-O5-H22 179°; C1-N2-C6-C7 -53°; C15-C16-N17-H41 69°; N2 on C6 equatorial; C10 on C9 axial; C14 on C15 equatorial; N17 on C16 equatorial | 0.00
- 2: C1-N2-C3-N4 -174°; C3-N4-O5-H22 178°; C1-N2-C6-C7 -47°; C15-C16-N17-H41 180°; N2 on C6 equatorial; C10 on C9 axial; C14 on C15 equatorial; N17 on C16 equatorial | 1.04
- 3: C1-N2-C3-N4 43°; C3-N4-O5-H22 178°; C1-N2-C6-C7 82°; C15-C16-N17-H41 -174°; N2 on C6 equatorial; C10 on C9 axial; C14 on C15 equatorial; N17 on C16 equatorial | 1.27
- 4: C1-N2-C3-N4 31°; C3-N4-O5-H22 -180°; C1-N2-C6-C7 -75°; C15-C16-N17-H41 -54°; N2 on C6 equatorial; C10 on C9 axial; C14 on C15 equatorial; N17 on C16 equatorial | 2.02
- 5: C1-N2-C3-N4 -162°; C3-N4-O5-H22 12°; C1-N2-C6-C7 -42°; C15-C16-N17-H41 44°; N2 on C6 equatorial; C10 on C9 axial; C14 on C15 equatorial; N17 on C16 equatorial; hydrogen bond O5-H···N17 2.03 Å | 2.25

CN(/C=N\O)[C@H]1CC[C@@H]2CCCCC[C@H]2[C@@H]1N

- 1: C1-N2-C3-N4 -23°; C3-N4-O5-H22 179°; C1-N2-C6-C7 -55°; C15-C16-N17-H41 -168°; N2 on C6 equatorial; C10 on C9 equatorial; C14 on C15 equatorial; N17 on C16 equatorial | 0.00
- 2: C1-N2-C3-N4 8°; C3-N4-O5-H22 -178°; C1-N2-C6-C7 -69°; C15-C16-N17-H41 -173°; N2 on C6 equatorial; C10 on C9 equatorial; C14 on C15 equatorial; N17 on C16 equatorial | 0.44
- 3: C1-N2-C3-N4 -175°; C3-N4-O5-H22 179°; C1-N2-C6-C7 -48°; C15-C16-N17-H41 -69°; N2 on C6 equatorial; C10 on C9 equatorial; C14 on C15 equatorial; N17 on C16 equatorial | 0.60
- 4: C1-N2-C3-N4 168°; C3-N4-O5-H22 -176°; C1-N2-C6-C7 -75°; C15-C16-N17-H41 -177°; N2 on C6 equatorial; C10 on C9 equatorial; C14 on C15 equatorial; N17 on C16 equatorial | 1.02